Enthalpies of homolysis (computed, isolated molecules, 298.15 K, ±0.5 kcal/mol)

COCOC(=O)C=C[N+](=O)[O-]

bond	radicals formed	enthalpy of homolysis (kcal/mol)
C-O	methyl radical, [CH3] + [O]COC(=O)C=C[N+](=O)[O-]	83.3
C-O	methoxy radical, C[O] + [CH2]OC(=O)C=C[N+](=O)[O-]	88.6
C-O	[CH2]OC + [O]C(=O)C=C[N+](=O)[O-]	92.2
C-O	COC[O] + O=[C]C=C[N+](=O)[O-]	88.9
C-C	COCO[C]=O + [CH]=C[N+](=O)[O-]	103.6
C-H	[CH2]OCOC(=O)C=C[N+](=O)[O-] + hydrogen atom, [H]	97.8
C-H	CO[CH]OC(=O)C=C[N+](=O)[O-] + hydrogen atom, [H]	97.9
C-H	COCOC(=O)[C]=C[N+](=O)[O-] + hydrogen atom, [H]	114.4
C-H	COCOC(=O)C=[C][N+](=O)[O-] + hydrogen atom, [H]	118.4
C-N	[CH]=CC(=O)OCOC + O=[N+][O-]	69.1

O=Cc1cccnc1F

bond	radicals formed	enthalpy of homolysis (kcal/mol)
C-C	formyl radical, [CH]=O + Fc1[c]cccn1	99.0
C-F	O=Cc1[c]nccc1 + fluorine atom, [F]	125.0
C-H	O=[C]c1cccnc1F + hydrogen atom, [H]	92.3
C-H	O=Cc1[c]ccnc1F + hydrogen atom, [H]	115.3
C-H	O=Cc1c[c]cnc1F + hydrogen atom, [H]	114.9
C-H	O=Cc1cc[c]nc1F + hydrogen atom, [H]	109.0